## Conformers (calculated, isolated molecules, atoms numbered as in the SMILES, hydrogens last, ±0.004 eV)

### CCOc1ncncc1/C=C/C(=C\c1ccccc1)[Si](C)(C)C

conformer	shape	ΔE (eV)
1	C1-C2-O3-C4 -179°; C2-O3-C4-N5 0°; C8-C9-C10-C11 -24°; C10-C11-C12-C13 -165°; C12-C13-C14-C15 40°	0.000
2	C1-C2-O3-C4 -82°; C2-O3-C4-N5 -2°; C8-C9-C10-C11 25°; C10-C11-C12-C13 165°; C12-C13-C14-C15 -40°	0.021
3	C1-C2-O3-C4 81°; C2-O3-C4-N5 3°; C8-C9-C10-C11 15°; C10-C11-C12-C13 -166°; C12-C13-C14-C15 -143°	0.032
4	C1-C2-O3-C4 -180°; C2-O3-C4-N5 -2°; C8-C9-C10-C11 32°; C10-C11-C12-C13 -51°; C12-C13-C14-C15 143°	0.104
5	C1-C2-O3-C4 180°; C2-O3-C4-N5 1°; C8-C9-C10-C11 26°; C10-C11-C12-C13 53°; C12-C13-C14-C15 37°	0.133

### CCOc1ncncc1/C=C\C(=C/c1ccccc1)[Si](C)(C)C

conformer	shape	ΔE (eV)
1	C1-C2-O3-C4 -176°; C2-O3-C4-N5 -4°; C8-C9-C10-C11 47°; C10-C11-C12-C13 54°; C12-C13-C14-C15 45°	0.000
2	C1-C2-O3-C4 83°; C2-O3-C4-N5 -3°; C8-C9-C10-C11 48°; C10-C11-C12-C13 54°; C12-C13-C14-C15 45°	0.028
3	C1-C2-O3-C4 81°; C2-O3-C4-N5 3°; C8-C9-C10-C11 -47°; C10-C11-C12-C13 134°; C12-C13-C14-C15 158°	0.074
4	C1-C2-O3-C4 -177°; C2-O3-C4-N5 -2°; C8-C9-C10-C11 136°; C10-C11-C12-C13 137°; C12-C13-C14-C15 153°	0.084

### CCOc1ncncc1/C=C\C(=C\c1ccccc1)[Si](C)(C)C

conformer	shape	ΔE (eV)
1	C1-C2-O3-C4 -178°; C2-O3-C4-N5 -1°; C8-C9-C10-C11 49°; C10-C11-C12-C13 -132°; C12-C13-C14-C15 134°	0.000
2	C1-C2-O3-C4 180°; C2-O3-C4-N5 1°; C8-C9-C10-C11 42°; C10-C11-C12-C13 58°; C12-C13-C14-C15 60°	0.013
3	C1-C2-O3-C4 179°; C2-O3-C4-N5 1°; C8-C9-C10-C11 40°; C10-C11-C12-C13 59°; C12-C13-C14-C15 -123°	0.013
4	C1-C2-O3-C4 180°; C2-O3-C4-N5 2°; C8-C9-C10-C11 -126°; C10-C11-C12-C13 -128°; C12-C13-C14-C15 -46°	0.051

### CCOc1ncnn1C(F)(F)F

conformer	shape	ΔE (eV)
1	C1-C2-O3-C4 -179°; C2-O3-C4-N5 0°; N7-N8-C9-F10 -18°	0.000
2	C1-C2-O3-C4 180°; C2-O3-C4-N5 0°; N7-N8-C9-F10 118°	0.001
3	C1-C2-O3-C4 -81°; C2-O3-C4-N5 -4°; N7-N8-C9-F10 -17°	0.009
4	C1-C2-O3-C4 81°; C2-O3-C4-N5 3°; N7-N8-C9-F10 0°	0.009

18
CCOc1ncnn1C(F)(F)F conformer 1, 0.000 eV
C 1.876 -1.842 -1.386
C 1.411 -0.431 -1.148
O 0.352 -0.503 -0.165
C -0.189 0.657 0.144
N 0.107 1.847 -0.307
C -0.800 2.638 0.349
N -1.622 2.024 1.163
N -1.204 0.721 1.046
C -1.905 -0.353 1.663
F -2.699 0.109 2.602
F -2.638 -1.022 0.776
F -1.045 -1.210 2.197
H 1.060 -2.457 -1.758
H 2.675 -1.841 -2.124
H 2.254 -2.282 -0.466
H 1.011 0.034 -2.047
H 2.199 0.207 -0.753
H -0.844 3.704 0.214

18
CCOc1ncnn1C(F)(F)F conformer 2, 0.001 eV
C -2.661 -1.313 -0.076
C -1.541 -0.646 -0.828
O -0.538 -0.287 0.150
C 0.525 0.308 -0.350
N 0.788 0.619 -1.592
C 2.019 1.211 -1.485
N 2.525 1.285 -0.279
N 1.541 0.686 0.468
C 1.628 0.545 1.882
F 0.642 1.205 2.482
F 1.518 -0.733 2.230
F 2.778 1.010 2.310
H -2.301 -2.201 0.438
H -3.091 -0.635 0.657
H -3.441 -1.609 -0.776
H -1.082 -1.305 -1.562
H -1.862 0.262 -1.336
H 2.552 1.598 -2.335

18
CCOc1ncnn1C(F)(F)F conformer 3, 0.009 eV
C 2.523 -0.653 -0.031
C 1.840 0.496 0.670
O 0.441 0.204 0.899
C -0.346 0.392 -0.140
N -0.054 0.867 -1.323
C -1.264 0.813 -1.963
N -2.268 0.343 -1.267
N -1.668 0.084 -0.058
C -2.354 -0.577 0.999
F -3.650 -0.541 0.786
F -1.972 -1.848 1.098
F -2.083 0.012 2.156
H 3.584 -0.432 -0.137
H 2.417 -1.568 0.547
H 2.104 -0.801 -1.023
H 1.909 1.418 0.097
H 2.237 0.653 1.668
H -1.396 1.137 -2.980

18
CCOc1ncnn1C(F)(F)F conformer 4, 0.009 eV
C 0.765 -2.174 1.268
C 1.069 -0.721 1.540
O 0.934 0.072 0.336
C -0.300 0.409 0.024
N -1.413 0.172 0.669
C -2.345 0.779 -0.132
N -1.889 1.363 -1.212
N -0.542 1.117 -1.109
C 0.398 1.567 -2.080
F -0.221 2.227 -3.031
F 1.045 0.536 -2.616
F 1.306 2.359 -1.520
H -0.272 -2.298 0.967
H 1.417 -2.562 0.488
H 0.930 -2.752 2.177
H 0.409 -0.306 2.298
H 2.104 -0.571 1.832
H -3.395 0.783 0.100

### CCOc1ncnnc1CCCc1cccc(C(F)F)c1

conformer	shape	ΔE (eV)
1	C1-C2-O3-C4 -172°; C2-O3-C4-N5 -4°; N8-C9-C10-C11 113°; C9-C10-C11-C12 -52°; C10-C11-C12-C13 80°	0.000
2	C1-C2-O3-C4 177°; C2-O3-C4-N5 4°; N8-C9-C10-C11 -43°; C9-C10-C11-C12 -48°; C10-C11-C12-C13 -42°	0.085
3	C1-C2-O3-C4 178°; C2-O3-C4-N5 1°; N8-C9-C10-C11 98°; C9-C10-C11-C12 173°; C10-C11-C12-C13 -68°	0.095
4	C1-C2-O3-C4 82°; C2-O3-C4-N5 1°; N8-C9-C10-C11 100°; C9-C10-C11-C12 -68°; C10-C11-C12-C13 -66°	0.122
5	C1-C2-O3-C4 -178°; C2-O3-C4-N5 1°; N8-C9-C10-C11 101°; C9-C10-C11-C12 172°; C10-C11-C12-C13 -65°	0.125

### CCOc1ncnnc1S(=O)(=O)N[C@@]1(S)C[C@@H]1C

conformer	shape	ΔE (eV)
1	C1-C2-O3-C4 -180°; C2-O3-C4-N5 1°; N8-C9-S10-O11 -123°; C9-S10-N13-C14 -74°; S10-N13-C14-S15 74°	0.000
2	C1-C2-O3-C4 -178°; C2-O3-C4-N5 0°; N8-C9-S10-O11 -116°; C9-S10-N13-C14 -59°; S10-N13-C14-S15 123°	0.069
3	C1-C2-O3-C4 -80°; C2-O3-C4-N5 -5°; N8-C9-S10-O11 -1°; C9-S10-N13-C14 102°; S10-N13-C14-S15 80°	0.098
4	C1-C2-O3-C4 82°; C2-O3-C4-N5 0°; N8-C9-S10-O11 -3°; C9-S10-N13-C14 104°; S10-N13-C14-S15 81°	0.101
5	C1-C2-O3-C4 82°; C2-O3-C4-N5 2°; N8-C9-S10-O11 118°; C9-S10-N13-C14 62°; S10-N13-C14-S15 -124°	0.109